Computed positions (Å) and forces (eV/Å, ±0.009), a distorted molecule. Atoms in the order of the SMILES, hydrogens last

C/C(=C/[S@@](C)=O)Cc1ccccc1

Energy above the relaxed shape: 1.571 eV

atom,x (Å),y (Å),z (Å),Fx (eV/Å),Fy (eV/Å),Fz (eV/Å)
C1,0.790,2.278,-0.135,-2.696,0.246,2.368
C2,0.979,0.863,-0.440,0.425,-3.269,0.388
C3,2.039,0.175,0.049,1.700,3.033,2.224
S4,2.319,-1.528,0.010,-0.329,-0.710,-2.076
C5,4.093,-1.451,-0.248,-0.045,1.630,2.630
O6,2.048,-2.086,1.332,0.084,-0.247,1.280
C7,-0.102,0.037,-1.193,-0.719,6.506,-1.668
C8,-1.396,-0.034,-0.477,-0.118,-0.810,0.597
C9,-1.405,-0.733,0.718,2.642,-1.220,1.501
C10,-2.536,-0.914,1.472,-0.412,-0.320,1.293
C11,-3.730,-0.319,1.037,-0.134,-1.230,0.574
C12,-3.775,0.346,-0.154,4.882,-1.279,0.214
C13,-2.592,0.472,-0.931,-0.446,0.149,1.113
H14,0.677,2.822,-1.012,0.099,1.184,-1.696
H15,-0.284,2.411,0.361,2.137,-0.327,-0.701
H16,1.538,2.730,0.529,-0.191,-0.356,-0.313
H17,2.798,0.761,0.793,-1.668,-1.331,-1.846
H18,4.502,-0.921,0.691,-0.439,-0.580,-1.471
H19,4.470,-2.440,-0.218,0.311,-0.940,-0.366
H20,4.296,-0.888,-1.139,0.201,0.048,-0.394
H21,0.243,-0.834,-1.583,1.076,-2.675,-0.703
H22,-0.316,0.744,-2.126,0.365,-1.503,1.367
H23,-0.393,-1.150,1.114,-1.898,0.633,-0.731
H24,-2.491,-1.500,2.440,-0.120,0.822,-1.364
H25,-4.631,-0.548,1.579,-0.214,0.320,0.190
H26,-4.576,0.754,-0.543,-4.190,1.854,-1.509
H27,-2.571,1.055,-1.814,-0.303,0.372,-0.899